## Computed conformers (isolated molecules, atoms numbered as in the SMILES, hydrogens last, ±0.1 kcal/mol)

### FC(F)[C@@H]1CCCNCS1

{"conformer": "1", "shape": "F1-C2-C4-C5 -179°", "delta_e_kcal_per_mol": 0.00}
{"conformer": "2", "shape": "F1-C2-C4-C5 -173°", "delta_e_kcal_per_mol": 0.95}
{"conformer": "3", "shape": "F1-C2-C4-C5 -52°", "delta_e_kcal_per_mol": 1.04}
{"conformer": "4", "shape": "F1-C2-C4-C5 -172°", "delta_e_kcal_per_mol": 1.80}
{"conformer": "5", "shape": "F1-C2-C4-C5 -54°", "delta_e_kcal_per_mol": 2.38}

### FC(F)[C@@H]1CCCSC1

{"conformer": "1", "shape": "F1-C2-C4-C5 65°; C2 on C4 equatorial", "delta_e_kcal_per_mol": 0.00}
{"conformer": "2", "shape": "F1-C2-C4-C5 -57°", "delta_e_kcal_per_mol": 4.29}
{"conformer": "3", "shape": "F1-C2-C4-C5 -180°", "delta_e_kcal_per_mol": 5.05}
{"conformer": "4", "shape": "F1-C2-C4-C5 55°", "delta_e_kcal_per_mol": 5.72}
{"conformer": "5", "shape": "F1-C2-C4-C5 62°", "delta_e_kcal_per_mol": 6.71}

### FC(F)[C@@H]1CCCc2c(Cl)ncnc21

{"conformer": "1", "shape": "F1-C2-C4-C5 60°", "delta_e_kcal_per_mol": 0.00}
{"conformer": "2", "shape": "F1-C2-C4-C5 -34°", "delta_e_kcal_per_mol": 3.07}
{"conformer": "3", "shape": "F1-C2-C4-C5 -172°", "delta_e_kcal_per_mol": 3.07}
{"conformer": "4", "shape": "F1-C2-C4-C5 78°", "delta_e_kcal_per_mol": 4.21}
{"conformer": "5", "shape": "F1-C2-C4-C5 -48°", "delta_e_kcal_per_mol": 5.06}